Reaction enthalpies from bond strengths, calculated (isolated molecules, 298.15 K, bond dissociation enthalpies in kJ/mol, machine-learned potential, ±2 kJ/mol)

ClC1COCSC1 + O (water) -> OC1(Cl)COCSC1 + [H][H] (hydrogen)
Broken: C-H in ClC1COCSC1 410.8, O-H in O (water) 496.4
Formed: C-O in OC1(Cl)COCSC1 406.1, H-H in [H][H] (hydrogen) 435.4
ΔH = 907.2 - 841.5 = 65.7 kJ/mol

Cc1csc(C=O)n1 + O (water) -> Cc1csc(C(=O)O)n1 + [H][H] (hydrogen)
Broken: C-H in Cc1csc(C=O)n1 387.6, O-H in O (water) 496.4
Formed: C-O in Cc1csc(C(=O)O)n1 461.8, H-H in [H][H] (hydrogen) 435.4
ΔH = 884.0 - 897.2 = -13.2 kJ/mol